## Calculated bond lengths and angles (gas phase, atoms numbered as in the SMILES, hydrogens last)

### Cc1ccccc1/N=N/[C@@H]1Cc2nccnc2CCN1

| bond | length (Å) |
| --- | --- |
| C1-C2 | 1.502 |
| C2:C3 | 1.394 |
| C3:C4 | 1.389 |
| C4:C5 | 1.392 |
| C5:C6 | 1.386 |
| C6:C7 | 1.394 |
| C7-N8 | 1.428 |
| N8=N9 | 1.242 |
| N9-C10 | 1.475 |
| C10-C11 | 1.528 |
| C11-C12 | 1.502 |
| C12:N13 | 1.333 |
| N13:C14 | 1.335 |
| C14:C15 | 1.384 |
| C15:N16 | 1.335 |
| N16:C17 | 1.334 |
| C17-C18 | 1.501 |
| C18-C19 | 1.528 |
| C19-N20 | 1.454 |
| C7:C2 | 1.399 |
| N20-C10 | 1.440 |
| C17:C12 | 1.408 |
| C1-H21 | 1.089 |
| C1-H22 | 1.088 |
| C1-H23 | 1.088 |
| C3-H24 | 1.082 |
| C4-H25 | 1.081 |
| C5-H26 | 1.080 |
| C6-H27 | 1.080 |
| C10-H28 | 1.104 |
| C11-H29 | 1.093 |
| C11-H30 | 1.088 |
| C14-H31 | 1.082 |
| C15-H32 | 1.082 |
| C18-H33 | 1.088 |
| C18-H34 | 1.093 |
| C19-H35 | 1.089 |
| C19-H36 | 1.100 |
| N20-H37 | 1.012 |

| angle | value (degrees) |
| --- | --- |
| C1-C2-C3 | 120.8 |
| C1-C2-C7 | 121.4 |
| C3-C2-C7 | 117.7 |
| C2-C3-C4 | 121.3 |
| C3-C4-C5 | 120.1 |
| C4-C5-C6 | 119.7 |
| C5-C6-C7 | 119.7 |
| C6-C7-N8 | 122.6 |
| C6-C7-C2 | 121.4 |
| N8-C7-C2 | 115.9 |
| C7-N8-N9 | 114.8 |
| N8-N9-C10 | 113.3 |
| N9-C10-C11 | 107.1 |
| N9-C10-N20 | 112.6 |

### O=[N+]([O-])[C@@H]1O[C@@H](F)C[C@@H]1C(F)(F)[N+](=O)[O-]

| bond | length (Å) |
| --- | --- |
| O1=N2 | 1.214 |
| N2-O3 | 1.220 |
| N2-C4 | 1.529 |
| C4-O5 | 1.379 |
| O5-C6 | 1.404 |
| C6-F7 | 1.373 |
| C6-C8 | 1.515 |
| C8-C9 | 1.530 |
| C9-C10 | 1.508 |
| C10-F11 | 1.324 |
| C10-F12 | 1.340 |
| C10-N13 | 1.536 |
| N13=O14 | 1.208 |
| N13-O15 | 1.220 |
| C9-C4 | 1.530 |
| C4-H16 | 1.084 |
| C6-H17 | 1.085 |
| C8-H18 | 1.085 |
| C8-H19 | 1.088 |
| C9-H20 | 1.088 |

| angle | value (degrees) |
| --- | --- |
| O1-N2-O3 | 126.8 |
| O1-N2-C4 | 118.3 |
| O3-N2-C4 | 114.9 |
| N2-C4-O5 | 109.2 |
| N2-C4-C9 | 110.3 |
| O5-C4-C9 | 105.8 |
| C4-O5-C6 | 111.4 |
| O5-C6-F7 | 107.6 |
| O5-C6-C8 | 106.8 |
| F7-C6-C8 | 109.5 |
| C6-C8-C9 | 100.7 |
| C8-C9-C10 | 113.2 |
| C8-C9-C4 | 101.1 |
| C10-C9-C4 | 118.6 |

### O=[N+]([O-])[C@@H]1O[C@H](F)C[C@H]1C(F)(F)[N+](=O)[O-]

| bond | length (Å) |
| --- | --- |
| O1=N2 | 1.223 |
| N2-O3 | 1.208 |
| N2-C4 | 1.527 |
| C4-O5 | 1.385 |
| O5-C6 | 1.395 |
| C6-F7 | 1.376 |
| C6-C8 | 1.512 |
| C8-C9 | 1.535 |
| C9-C10 | 1.508 |
| C10-F11 | 1.329 |
| C10-F12 | 1.332 |
| C10-N13 | 1.533 |
| N13=O14 | 1.211 |
| N13-O15 | 1.216 |
| C9-C4 | 1.539 |
| C4-H16 | 1.087 |
| C6-H17 | 1.084 |
| C8-H18 | 1.085 |
| C8-H19 | 1.088 |
| C9-H20 | 1.087 |

| angle | value (degrees) |
| --- | --- |
| O1-N2-O3 | 127.0 |
| O1-N2-C4 | 114.1 |
| O3-N2-C4 | 118.8 |
| N2-C4-O5 | 111.3 |
| N2-C4-C9 | 109.6 |
| O5-C4-C9 | 107.7 |
| C4-O5-C6 | 108.7 |
| O5-C6-F7 | 109.6 |
| O5-C6-C8 | 105.3 |
| F7-C6-C8 | 108.8 |
| C6-C8-C9 | 101.4 |
| C8-C9-C10 | 111.7 |
| C8-C9-C4 | 102.9 |
| C10-C9-C4 | 112.8 |